Reaction enthalpies from bond strengths, calculated (isolated molecules, 298.15 K, bond dissociation enthalpies in kJ/mol, machine-learned potential, ±2 kJ/mol)

CC(C)(C)C1CC([N+](=O)[O-])C(=O)O1 + F → CC(C)(C)F + O=C1OCCC1[N+](=O)[O-]: ΔH 40.1 kJ/mol
  broken: C-C in CC(C)(C)C1CC([N+](=O)[O-])C(=O)O1 369.9, F-H in F 570.3
  formed: C-F in CC(C)(C)F 488.6, C-H in O=C1OCCC1[N+](=O)[O-] 411.5